## Computed bond strengths (gas phase, 298.15 K, from a machine-learned potential, ±0.03 eV)

### CNC1CCC(Nc2cn[nH]c2)c2cnccc21

bond	radicals formed	bond dissociation enthalpy (eV)
C-N	CNC1CC[CH]c2cnccc21 + [NH]c1cn[nH]c1	2.479
C-N	C[NH] + [CH]1CCC(Nc2cn[nH]c2)c2cnccc21	3.005
C-H	CN[C]1CCC(Nc2cn[nH]c2)c2cnccc21 + [H]	3.349
C-H	CNC1CC[C](Nc2cn[nH]c2)c2cnccc21 + [H]	3.498
C-N	[CH3] + [NH]C1CCC(Nc2cn[nH]c2)c2cnccc21	3.581
N-H	CNC1CCC([N]c2cn[nH]c2)c2cnccc21 + [H]	3.711
N-H	CNC1CCC(NC2=C[N]N=C2)c2cnccc21 + [H]	3.951
C-H	[CH2]NC1CCC(Nc2cn[nH]c2)c2cnccc21 + [H]	3.994
N-H	C[N]C1CCC(Nc2cn[nH]c2)c2cnccc21 + [H]	4.116
C-H	CNC1[CH]CC(Nc2cn[nH]c2)c2cnccc21 + [H]	4.287
C-H	CNC1C[CH]C(Nc2cn[nH]c2)c2cnccc21 + [H]	4.345
C-N	CNC1CCC([NH])c2cnccc21 + [c]1cn[nH]c1	4.499
C-H	CNC1CCC(Nc2cn[nH]c2)c2[c]nccc21 + [H]	4.617
C-H	CNC1CCC(Nc2cn[nH]c2)c2cn[c]cc21 + [H]	4.668
C-H	CNC1CCC(Nc2cn[nH]c2)c2cnc[c]c21 + [H]	4.899
C-H	CNC1CCC(Nc2[c][nH]nc2)c2cnccc21 + [H]	4.926
C-H	CNC1CCC(Nc2[c]n[nH]c2)c2cnccc21 + [H]	5.107

### CNC1CCC(S(N)(=O)=O)CC(C(F)F)C1

bond	radicals formed	bond dissociation enthalpy (eV)
C-S	CNC1CC[CH]CC(C(F)F)C1 + N[S](=O)=O	3.155
N-S	CNC1CCC([S](=O)=O)CC(C(F)F)C1 + [NH2]	3.356
C-N	C[NH] + NS(=O)(=O)C1CC[CH]CC(C(F)F)C1	3.510
C-N	[CH3] + [NH]C1CCC(S(N)(=O)=O)CC(C(F)F)C1	3.546
C-H	CN[C]1CCC(S(N)(=O)=O)CC(C(F)F)C1 + [H]	3.933
C-H	[CH2]NC1CCC(S(N)(=O)=O)CC(C(F)F)C1 + [H]	4.038
C-C	CNC1C[CH]CC(S(N)(=O)=O)CC1 + F[CH]F	4.053
C-H	CNC1CC[C](S(N)(=O)=O)CC(C(F)F)C1 + [H]	4.110
N-H	C[N]C1CCC(S(N)(=O)=O)CC(C(F)F)C1 + [H]	4.128
C-H	CNC1C[CH]C(S(N)(=O)=O)CC(C(F)F)C1 + [H]	4.174
C-H	CNC1CCC(S(N)(=O)=O)C[C](C(F)F)C1 + [H]	4.186
C-H	CNC1CCC(S(N)(=O)=O)[CH]C(C(F)F)C1 + [H]	4.190
C-H	CNC1[CH]CC(S(N)(=O)=O)CC(C(F)F)C1 + [H]	4.198
C-H	CNC1[CH]C(C(F)F)CC(S(N)(=O)=O)CC1 + [H]	4.257
C-H	CNC1CCC(S(N)(=O)=O)CC([C](F)F)C1 + [H]	4.396
N-H	CNC1CCC(S([NH])(=O)=O)CC(C(F)F)C1 + [H]	4.595
C-F	CNC1CCC(S(N)(=O)=O)CC([CH]F)C1 + [F]	5.272